# Geometry (calculated, isolated molecules, Å, at the energy minimum)

## C(/C=C/c1ccncc1)=C\c1ccccc1, C15H13N

Rotational constants (GHz): 2.661, 0.145, 0.137

29
C15H13N
C 1.0173 -1.2137 3.7613
C 0.1270 0.9868 3.3899
C -0.4981 0.5751 -1.9131
H -0.0183 -2.1933 -5.6316
H 0.8005 0.4970 6.6772
C -0.0523 -0.2170 -0.9191
H -0.2605 1.7510 2.7309
N -0.7765 -0.3388 -6.0911
C 0.5219 -0.2540 2.8725
H 0.2947 -1.2218 -1.1337
H -1.5176 1.5659 -6.2991
C 0.7236 0.2863 5.6202
H 1.5038 -1.7055 5.7902
C 0.2270 1.2521 4.7470
H 0.7826 -1.5858 1.1902
H 1.3258 -2.1770 3.3762
C -0.1931 -1.0114 -3.8535
H -0.0833 2.2149 5.1279
C -1.1419 0.8415 -5.5880
C -0.5777 0.2266 -3.3287
C -0.3114 -1.2380 -5.2155
H -1.3779 2.1437 -3.9008
C -0.0081 0.2029 0.4600
H -0.3587 1.2064 0.6736
C -1.0638 1.1657 -4.2399
H -0.8362 1.5746 -1.6594
C 1.1182 -0.9490 5.1218
H 0.1928 -1.7956 -3.2182
C 0.4402 -0.5895 1.4526

## C(=C/c1ccccc1)/C=C/c1ccncc1, C15H13N

Rotational constants (GHz): 1.238, 0.216, 0.190

29
C15H13N
H -1.6379 -1.2290 2.3607
C 3.2042 -1.2250 -0.3120
C -1.2746 2.1487 -1.3274
C 1.3028 -2.2230 0.8119
C -2.8064 3.1048 0.2183
C 3.5833 -2.4697 -0.8023
C 0.1071 -2.1336 1.6610
H 4.4613 -2.5641 -1.4250
H 3.7935 -0.3490 -0.5440
C -2.9382 4.1784 -0.6531
H -0.2151 -0.0781 -0.1352
C 2.0764 -1.1023 0.4908
H -0.0293 -2.9469 2.3644
H 1.1350 -4.3514 0.5927
C -0.8322 -1.1669 1.6379
H 1.8103 -0.1375 0.8997
C -1.4748 3.2625 -2.1272
C -1.8029 0.9269 0.8140
C 1.7127 -3.4731 0.3357
N -2.2893 4.2774 -1.8145
C 2.8359 -3.5953 -0.4710
H -0.6066 1.3687 -1.6634
H -3.3622 3.0907 1.1461
H 3.1308 -4.5684 -0.8375
H -0.9570 3.3474 -3.0738
H -3.5984 4.9999 -0.4058
H -2.4723 0.9261 1.6683
C -1.9509 2.0513 -0.1072
C -0.9053 -0.0693 0.6982

## CO[C@H](CC=O)Cc1ccco1, C9H12O3

Rotational constants (GHz): 1.554, 0.545, 0.484

24
C9H12O3
C -2.9903 -0.2899 1.3703
C -2.3908 -1.2495 -0.5462
O -1.9385 0.4129 0.8671
C 1.9867 2.3925 -0.4869
H 2.7632 2.8595 -1.0858
H -2.3394 -1.9009 -1.4007
H 2.2568 2.4499 0.5699
H 1.0475 2.9303 -0.6456
H -4.1023 -2.0298 0.7027
O 1.8947 1.0462 -0.9026
H 0.5486 -1.7489 0.2449
H 1.7137 -1.4650 -1.0352
H -0.3004 -0.1005 -1.9774
H -3.3879 0.0631 2.3032
H -0.6396 1.4630 -1.2454
C 2.4715 -1.2179 0.9334
O 2.7916 -0.3527 1.7111
H 2.9915 -2.1924 0.9417
C 0.8725 0.3352 -0.2277
C 1.3609 -1.0867 -0.0722
C -3.3123 -1.3167 0.5502
H 0.7183 0.7682 0.7646
C -1.5840 -0.1841 -0.3082
C -0.4319 0.4141 -1.0254

## C/N=C(/Cc1ccc(Cl)cc1)OC(F)(F)F, C10H9ClF3NO

Rotational constants (GHz): 0.858, 0.237, 0.208

25
C10H9ClF3NO
C 1.7619 -0.3592 2.3853
H -0.8643 -3.5499 -2.5701
O -0.2317 0.0405 -2.0217
H 0.7060 -2.8244 -2.2408
C -1.3419 -0.0860 0.2063
C -0.1925 0.2921 1.1145
H -0.7360 2.3616 1.2586
H 2.4673 -1.1105 2.7080
H -1.9861 -0.8103 0.7007
N -0.8951 -2.0035 -1.1945
H 0.6089 -1.6969 1.1736
F -2.0827 1.1733 -2.5089
C 0.7190 -0.6797 1.5268
C 1.8903 0.9491 2.8344
C -0.8657 -0.7583 -1.0465
H 1.1145 2.9439 2.7975
H -0.4429 -1.9719 -3.2768
C -0.3506 -2.6088 -2.3986
F -0.2227 1.5980 -3.5132
C -0.7570 1.2321 -2.3629
C 0.9967 1.9326 2.4381
C -0.0411 1.5959 1.5757
H -1.9398 0.7937 -0.0223
F -0.5008 2.1882 -1.4697
Cl 3.1865 1.3583 3.9066